**Geometry (computed, isolated molecules, Å, at the energy minimum)**

38
C12H19BrFNO3S
N -2.134 -0.213 -0.633
H -1.595 -1.942 0.467
H 1.297 2.291 3.743
C 1.109 -0.099 -3.221
C 0.874 -1.314 1.309
C 0.178 0.264 -0.622
H -1.353 1.691 -0.374
C -1.416 0.250 -3.559
C 2.073 1.608 4.077
O 1.948 0.353 3.391
H -0.953 -1.662 3.757
C -1.416 1.314 -2.459
H 1.988 1.459 5.149
H -2.173 -0.907 -1.366
C 0.707 -1.573 2.803
C -0.068 -0.064 -4.175
H -0.682 2.089 -2.687
H 1.527 -2.216 3.138
C -1.586 -0.859 0.578
H -0.134 -0.999 -4.735
S 0.831 -1.023 -1.700
C -1.197 0.829 -1.031
O -0.526 -2.192 3.072
H 3.054 1.983 3.812
H -2.389 1.805 -2.459
H 1.882 -0.933 1.139
H 1.391 0.918 -2.950
F 0.237 0.929 -5.114
C -0.148 -0.328 0.762
H -1.850 -0.685 -3.205
O -0.085 0.107 4.319
H 1.969 -0.558 -3.707
Br 1.484 1.730 -0.408
H 0.791 -2.274 0.797
C 0.800 -0.284 3.595
H -2.052 0.580 -4.380
H -2.193 -0.615 1.448
H -0.190 0.539 1.427

Structure: COC(=O)[C@@H](O)C[C@@H]1CN[C@@H]2CC[C@@H](F)CS[C@]12Br

38
C12H19BrFNO3S
C -1.087 2.894 2.003
H 1.965 -0.693 -2.681
C 0.666 1.159 1.557
O -0.659 1.159 3.577
C -0.861 -0.947 1.401
H -1.403 -2.862 -2.200
O -2.257 2.848 2.300
H -2.253 3.953 -0.089
H 2.063 -2.912 -3.430
H -1.810 -0.726 1.883
O -0.569 3.719 1.099
H 1.392 0.521 2.063
H -0.181 -1.318 2.166
C 0.283 -0.232 -0.593
S 1.952 -0.846 -0.319
Br 0.260 1.202 -1.954
H -1.660 -0.745 -1.233
C -0.481 -2.298 -2.061
H 0.696 2.632 3.111
F 2.975 -3.689 -1.832
C 0.665 -3.288 -1.831
C -0.042 1.988 2.623
H -0.945 5.156 -0.263
N -1.039 -1.957 0.334
H -0.322 -1.739 -2.986
H -2.030 5.195 1.157
H 0.435 -4.235 -2.319
H -1.134 0.944 0.417
C -1.522 4.562 0.435
H -0.359 -2.690 0.476
H -1.581 1.442 3.629
C 2.010 -2.820 -2.342
C 2.397 -1.402 -1.975
C -0.766 -1.306 -0.940
C -0.292 0.318 0.725
H 3.480 -1.314 -2.042
H 0.795 -3.512 -0.772
H 1.218 1.838 0.905

Structure: COC(=O)[C@@H](O)C[C@@H]1CN[C@@H]2CC[C@H](F)CS[C@]12Br

38
C12H19BrFNO3S
C 1.847 2.452 0.013
O -1.418 -2.586 1.625
C 0.617 2.886 -0.790
S -0.126 0.571 1.525
H 0.522 -2.755 -0.038
C 1.168 -0.055 0.428
H 0.056 -0.076 -1.377
C 0.738 -0.761 -0.865
H 2.266 1.235 -2.060
H 3.104 0.874 0.626
C -1.195 1.514 0.416
C 2.049 -0.736 -1.654
N 2.643 0.574 -1.395
H -1.458 0.913 -0.455
H -1.736 -3.214 -0.911
O -2.960 -1.156 0.825
H -1.777 -1.308 3.210
C -0.692 2.869 -0.025
C 0.089 -2.138 -0.824
H 2.715 2.999 -0.363
H 0.324 -2.624 -1.774
H 1.891 -0.883 -2.721
O -2.019 -1.309 -1.643
F -0.559 3.685 1.096
H 2.714 -1.525 -1.295
H -1.351 -2.999 3.596
H 0.484 2.281 -1.692
H 1.721 2.751 1.052
C -1.926 -2.352 2.946
Br 2.088 -1.340 1.623
C -1.432 -2.180 -0.705
H -2.832 -0.987 -1.231
H -1.470 3.324 -0.644
H -2.984 -2.595 2.988
H -2.109 1.643 0.997
C -2.007 -1.885 0.668
H 0.765 3.911 -1.132
C 2.247 0.982 -0.038

Structure: COC(=O)[C@@H](O)C[C@@H]1CN[C@H]2CC[C@H](F)CS[C@@]12Br